## Calculated isomers of C9H9NO2Si (isolated molecules, 298.15 K, ±0.6 kcal/mol)

isomer: enthalpy above the lowest of these (kcal/mol)
- N#Cc1ccc([SiH2]CC(=O)O)cc1: 0.0
- N#Cc1ccc(CO[SiH2]C=O)cc1: 15.5
- C#CC[SiH2]c1ccc([N+](=O)[O-])cc1: 110.6